Relaxed molecules, calculated positions (Å). Atoms in no particular order

atom x y z
H1 -0.24 2.45 -0.41
C2 0.39 -1.49 0.92
N3 0.36 0.48 -0.17
H4 0.06 1.57 -1.90
C5 -0.39 1.49 -0.91
H6 -1.45 1.24 -0.98
N7 -0.36 -0.47 0.18
H8 1.43 -1.20 1.05
H9 -0.11 -1.64 1.87
H10 0.32 -2.42 0.36

Bonds of each atom but hydrogen, with their lengths:
C2: N7 1.47, H8 1.09, H9 1.08, H10 1.09
N3: C5 1.46, N7 1.24
C5: H1 1.09, N3 1.46, H4 1.09, H6 1.09
N7: C2 1.47, N3 1.24

Double bond: N3=N7

SMILES: C/N=N/C

Atoms in the order of the SMILES: C5, N3, N7, C2

---

atom x y z
O1 1.58 -0.04 0.08
C2 -1.13 1.74 1.68
H3 -2.72 2.86 0.77
C4 -0.26 1.24 -0.92
S5 1.01 -1.65 -2.04
H6 3.03 -0.83 -1.04
H7 -1.94 2.41 -1.53
H8 -1.46 1.93 2.70
S9 1.27 -3.26 -0.84
Cl10 -1.66 -3.20 -0.16
H11 2.10 0.44 -1.87
C12 2.04 -0.41 -1.20
C13 0.01 0.97 1.47
C14 0.44 0.72 0.17
C15 0.01 -3.00 0.42
H16 0.10 -2.01 0.84
C17 -1.83 2.27 0.61
H18 0.57 0.56 2.29
H19 0.05 1.04 -1.93
H20 0.19 -3.76 1.18
C21 -1.39 2.01 -0.68

Bonds of each atom but hydrogen, with their lengths:
O1: C12 1.41, C14 1.37
C2: H8 1.09, C13 1.39, C17 1.38
C4: C14 1.40, H19 1.08, C21 1.39
S5: S9 2.02, C12 1.82
S9: S5 2.02, C15 1.80
Cl10: C15 1.78
C12: O1 1.41, S5 1.82, H6 1.09, H11 1.08
C13: C2 1.39, C14 1.39, H18 1.07
C14: O1 1.37, C4 1.40, C13 1.39
C15: S9 1.80, Cl10 1.78, H16 1.08, H20 1.09
C17: C2 1.38, H3 1.08, C21 1.39
C21: C4 1.39, H7 1.09, C17 1.39

Aromatic bonds: C2:C13, C2:C17, C4:C14, C4:C21, C13:C14, C17:C21

SMILES: ClCSSCOc1ccccc1

Atoms in the order of the SMILES: Cl10, C15, S9, S5, C12, O1, C14, C4, C21, C17, C2, C13

---

atom x y z
C1 0.06 1.38 1.28
C2 -1.18 -0.07 -2.64
H3 -1.42 -0.88 -1.95
H4 -0.93 -2.29 1.40
H5 -1.75 0.82 -2.40
H6 -1.34 -0.38 -3.67
H7 1.12 1.63 1.42
H8 -1.39 0.00 2.05
H9 0.77 -2.97 1.58
O10 1.28 -0.94 -2.69
S11 0.54 0.27 -2.54
C12 0.10 -2.13 1.67
C13 0.77 0.81 -0.86
C14 0.53 -0.95 2.10
N15 -0.21 0.97 -0.09
H16 -0.28 0.66 3.25
C17 -0.35 0.26 2.24
H18 1.57 -0.82 2.36
O19 0.84 1.40 -3.38
H20 1.83 0.97 -0.61
H21 -0.54 2.27 1.47

Bonds of each atom but hydrogen, with their lengths:
C1: H7 1.10, N15 1.46, C17 1.53, H21 1.09
C2: H3 1.09, H5 1.08, H6 1.09, S11 1.76
O10: S11 1.43
S11: C2 1.76, O10 1.43, C13 1.78, O19 1.44
C12: H4 1.08, H9 1.08, C14 1.33
C13: S11 1.78, N15 1.26, H20 1.10
C14: C12 1.33, C17 1.50, H18 1.08
N15: C1 1.46, C13 1.26
C17: C1 1.53, H8 1.09, C14 1.50, H16 1.09
O19: S11 1.44

Double bonds: O10=S11, S11=O19, C12=C14, C13=N15

SMILES: C=CCC/N=C/S(C)(=O)=O

Atoms in the order of the SMILES: C12, C14, C17, C1, N15, C13, S11, C2, O10, O19

---

atom x y z
C1 0.02 0.05 0.56
H2 -0.43 1.46 2.11
F3 -0.60 -2.20 0.71
H4 -0.40 2.13 0.47
C5 -0.07 -0.76 -1.89
C6 0.07 1.42 1.15
H7 -1.00 -0.88 2.19
C8 -0.55 -0.96 1.21
H9 1.11 1.74 1.28
H10 0.49 -1.24 -2.68
H11 1.72 -0.14 -0.80
H12 -1.08 -1.13 -1.72
C13 0.64 -0.13 -0.78
O14 0.07 0.66 -1.83

Bonds of each atom but hydrogen, with their lengths:
C1: C6 1.49, C8 1.33, C13 1.49
F3: C8 1.34
C5: H10 1.08, H12 1.09, C13 1.46, O14 1.43
C6: C1 1.49, H2 1.08, H4 1.09, H9 1.10
C8: C1 1.33, F3 1.34, H7 1.08
C13: C1 1.49, C5 1.46, H11 1.08, O14 1.43
O14: C5 1.43, C13 1.43

Double bond: C1=C8

SMILES: C/C(=C/F)[C@H]1CO1

Atoms in the order of the SMILES: C6, C1, C8, F3, C13, C5, O14

---

atom x y z
H1 -0.26 -1.31 -1.44
H2 1.78 1.54 0.30
H3 -0.79 2.54 -2.45
O4 0.31 0.95 -1.72
C5 0.21 2.11 -2.52
H6 0.94 2.86 -2.21
C7 -0.10 -0.15 1.74
H8 -0.48 -3.47 2.26
H9 -0.92 1.76 -0.31
H10 -0.50 -3.45 -0.22
O11 0.96 2.04 0.23
C12 -0.11 -0.13 0.34
H13 0.41 1.81 -3.54
C14 -0.23 -1.35 2.42
C15 0.01 1.20 -0.38
C16 -0.38 -2.54 1.72
H17 0.02 0.78 2.28
C18 -0.39 -2.52 0.33
H19 -0.23 -1.35 3.51
C20 -0.26 -1.32 -0.36

Bonds of each atom but hydrogen, with their lengths:
O4: C5 1.41, C15 1.40
C5: H3 1.09, O4 1.41, H6 1.09, H13 1.08
C7: C12 1.40, C14 1.39, H17 1.08
O11: H2 0.96, C15 1.41
C12: C7 1.40, C15 1.52, C20 1.39
C14: C7 1.39, C16 1.39, H19 1.09
C15: O4 1.40, H9 1.09, O11 1.41, C12 1.52
C16: H8 1.08, C14 1.39, C18 1.39
C18: H10 1.09, C16 1.39, C20 1.39
C20: H1 1.08, C12 1.39, C18 1.39

Aromatic bonds: C7:C12, C7:C14, C12:C20, C14:C16, C16:C18, C18:C20

SMILES: CO[C@H](O)c1ccccc1

Atoms in the order of the SMILES: C5, O4, C15, O11, C12, C20, C18, C16, C14, C7

---

atom x y z
C1 0.29 1.06 -0.31
O2 -2.51 0.56 -0.15
H3 0.40 -2.11 0.32
C4 -1.70 -0.47 0.05
N5 1.47 0.84 0.31
O6 2.60 -0.96 1.25
O7 -0.24 2.12 -0.59
C8 1.69 -0.53 0.59
C9 -0.31 -0.31 -0.57
H10 2.08 1.56 0.66
H11 -0.43 -0.43 -1.65
N12 0.68 -1.21 -0.03
O13 -2.02 -1.47 0.61
H14 -2.01 1.33 -0.49

Bonds of each atom but hydrogen, with their lengths:
C1: N5 1.35, O7 1.22, C9 1.52
O2: C4 1.33, H14 0.98
C4: O2 1.33, C9 1.53, O13 1.19
N5: C1 1.35, C8 1.42, H10 1.01
O6: C8 1.20
O7: C1 1.22
C8: N5 1.42, O6 1.20, N12 1.37
C9: C1 1.52, C4 1.53, H11 1.09, N12 1.44
N12: H3 1.01, C8 1.37, C9 1.44
O13: C4 1.19

Double bonds: C1=O7, C4=O13, O6=C8

SMILES: O=C1NC(=O)[C@H](C(=O)O)N1

Atoms in the order of the SMILES: O6, C8, N5, C1, O7, C9, C4, O13, O2, N12

---

atom x y z
H1 0.64 1.02 2.34
C2 0.28 0.21 1.70
F3 0.34 -1.21 -3.00
C4 -1.18 0.18 1.65
C5 -2.38 0.16 1.55
F6 -0.40 0.74 -2.33
H7 1.54 0.29 -2.46
C8 0.56 -0.65 -0.73
O9 1.53 1.38 0.00
O10 0.39 -1.79 -0.41
H11 0.66 -0.74 2.08
C12 0.59 -0.17 -2.18
H13 -3.43 0.14 1.48
C14 0.84 0.44 0.31

Bonds of each atom but hydrogen, with their lengths:
C2: H1 1.09, C4 1.46, H11 1.09, C14 1.52
F3: C12 1.35
C4: C2 1.46, C5 1.20
C5: C4 1.20, H13 1.05
F6: C12 1.35
C8: O10 1.20, C12 1.53, C14 1.53
O9: C14 1.21
O10: C8 1.20
C12: F3 1.35, F6 1.35, H7 1.09, C8 1.53
C14: C2 1.52, C8 1.53, O9 1.21

Double bonds: C8=O10, O9=C14
Triple bond: C4#C5

SMILES: C#CCC(=O)C(=O)C(F)F

Atoms in the order of the SMILES: C5, C4, C2, C14, O9, C8, O10, C12, F3, F6

---

atom x y z
O1 0.30 1.60 1.04
C2 -0.45 -0.56 0.34
H3 -2.11 0.73 0.89
C4 -1.89 -0.34 0.85
H5 -1.01 0.25 -1.62
H6 -2.16 -0.80 1.79
C7 -2.40 -0.99 -0.46
H8 3.90 1.09 -0.32
H9 3.07 1.64 1.17
C10 1.96 0.27 -0.01
C11 2.95 1.39 0.12
O12 2.21 -0.80 -0.52
H13 -0.03 -1.51 0.66
C14 -1.02 -0.71 -1.10
H15 -3.27 -0.54 -0.93
H16 2.56 2.28 -0.37
H17 -2.57 -2.05 -0.34
H18 -0.58 -1.47 -1.73
C19 0.55 0.53 0.53

Bonds of each atom but hydrogen, with their lengths:
O1: C19 1.21
C2: C4 1.54, H13 1.09, C14 1.56, C19 1.49
C4: C2 1.54, H3 1.09, H6 1.08, C7 1.55
C7: C4 1.55, C14 1.55, H15 1.09, H17 1.08
C10: C11 1.50, O12 1.21, C19 1.53
C11: H8 1.09, H9 1.09, C10 1.50, H16 1.09
O12: C10 1.21
C14: C2 1.56, H5 1.09, C7 1.55, H18 1.08
C19: O1 1.21, C2 1.49, C10 1.53

Double bonds: O1=C19, C10=O12

SMILES: CC(=O)C(=O)C1CCC1

Atoms in the order of the SMILES: C11, C10, O12, C19, O1, C2, C4, C7, C14